Tautomers, computed (isolated molecules, 298.15 K, from a machine-learned potential, ±2 kJ/mol):

| tautomer A | tautomer B | ΔH (A to B) (kJ/mol) | ΔG (A to B) (kJ/mol) |
| --- | --- | --- | --- |
| CCCC=CC(=O)CCN | CCC=CC=C(O)CCN | 21 | 24 |
| CCCC=CC(=O)CCN | CCC=CCC(O)=CCN | 39 | 42 |
| CCCC=CC(=O)CCN | CCCC=CC(O)=CCN | 24 | 27 |
| CCCC=CC(=O)CCN | CCC=CCC(=O)CCN | 13 | 14 |
| C=CC(OC(=O)C[SiH3])S(C)(=O)=O | C=CC(OC(O)=C[SiH3])S(C)(=O)=O | 84 | 86 |
| CCCOC(=O)C(O)C(=O)O | CCCOC(O)=C(O)C(=O)O | 59 | 59 |
| CCCOC(=O)C(O)C(=O)O | CCCOC(=O)C(O)=C(O)O | 48 | 47 |
| CCCOC(=O)C(O)C(=O)O | CCCOC(O)C(=O)C(=O)O | 81 | 79 |
| CCCOC(=O)C(O)C(=O)O | CCCOC(=O)C(=O)C(O)O | 84 | 79 |
| CN(C)CC(=O)c1nnn(C)n1 | CN(C)C=C(O)c1nnn(C)n1 | 9 | 9 |